Computed tautomeric equilibria (isolated molecules, 298.15 K, machine-learned potential, ±0.5 kcal/mol)

{"tautomer_a": "O=CC=C(O)C=CC=C(O)O", "tautomer_b": "O=CCC(=O)C=CCC(=O)O", "delta_h_a_to_b_kcal_per_mol": -15.6, "delta_g_a_to_b_kcal_per_mol": -17.5}
{"tautomer_a": "O=C(C=CO)C=CCC(=O)O", "tautomer_b": "O=CCC(=O)C=CCC(=O)O", "delta_h_a_to_b_kcal_per_mol": 4.1, "delta_g_a_to_b_kcal_per_mol": 1.6}
{"tautomer_a": "O=C(O)C=CC=C(O)C=CO", "tautomer_b": "O=CCC(=O)C=CCC(=O)O", "delta_h_a_to_b_kcal_per_mol": -5.2, "delta_g_a_to_b_kcal_per_mol": -6.3}
{"tautomer_a": "O=CC=C(O)CC=CC(=O)O", "tautomer_b": "O=CCC(=O)C=CCC(=O)O", "delta_h_a_to_b_kcal_per_mol": 3.7, "delta_g_a_to_b_kcal_per_mol": 2.3}
{"tautomer_a": "C=CCC(C)C=C(C)O", "tautomer_b": "C=CCC(C)CC(C)=O", "delta_h_a_to_b_kcal_per_mol": -11.1, "delta_g_a_to_b_kcal_per_mol": -11.5}
{"tautomer_a": "C=CCC(C)CC(=C)O", "tautomer_b": "C=CCC(C)CC(C)=O", "delta_h_a_to_b_kcal_per_mol": -11.8, "delta_g_a_to_b_kcal_per_mol": -12.5}
{"tautomer_a": "CC(C=CO)c1ccc(C#N)cc1", "tautomer_b": "CC(CC=O)c1ccc(C#N)cc1", "delta_h_a_to_b_kcal_per_mol": -8.9, "delta_g_a_to_b_kcal_per_mol": -8.9}
{"tautomer_a": "NC(=O)C1=CC(=S)CC(CO)=C1", "tautomer_b": "NC(=O)c1cc(S)cc(CO)c1", "delta_h_a_to_b_kcal_per_mol": -23.6, "delta_g_a_to_b_kcal_per_mol": -23.6}
{"tautomer_a": "N=C(O)c1cc(S)cc(CO)c1", "tautomer_b": "NC(=O)c1cc(S)cc(CO)c1", "delta_h_a_to_b_kcal_per_mol": -11.6, "delta_g_a_to_b_kcal_per_mol": -11.9}
{"tautomer_a": "N=C(O)C1=CC(=S)CC(CO)=C1", "tautomer_b": "NC(=O)c1cc(S)cc(CO)c1", "delta_h_a_to_b_kcal_per_mol": -35.5, "delta_g_a_to_b_kcal_per_mol": -35.8}
{"tautomer_a": "CSC1C=C(O)N(C#N)CC1", "tautomer_b": "CSC1CCN(C#N)C(=O)C1", "delta_h_a_to_b_kcal_per_mol": -17.0, "delta_g_a_to_b_kcal_per_mol": -17.0}
{"tautomer_a": "C#CCCC=C(O)OC", "tautomer_b": "C#CCCCC(=O)OC", "delta_h_a_to_b_kcal_per_mol": -25.8, "delta_g_a_to_b_kcal_per_mol": -25.5}
{"tautomer_a": "O=CCC=Cc1cccs1", "tautomer_b": "OC=CC=Cc1cccs1", "delta_h_a_to_b_kcal_per_mol": 2.6, "delta_g_a_to_b_kcal_per_mol": 3.1}
{"tautomer_a": "O=C(Br)C(O)OCBr", "tautomer_b": "O=C(OCBr)C(O)Br", "delta_h_a_to_b_kcal_per_mol": -8.4, "delta_g_a_to_b_kcal_per_mol": -8.4}
{"tautomer_a": "OC(Br)=C(O)OCBr", "tautomer_b": "O=C(OCBr)C(O)Br", "delta_h_a_to_b_kcal_per_mol": -27.5, "delta_g_a_to_b_kcal_per_mol": -27.4}